**Computed reaction energies (isolated molecules, 298.15 K, from a machine-learned potential, ±0.04 eV)**

reaction: type; reaction enthalpy (eV); ΔG (eV)
C=CCCOC(=N)Cc1ccc(C(F)(F)F)cc1 + nitric acid (O[N+](=O)[O-]) ⇌ C=CCCOC(=N)Cc1ccc(C(F)(F)F)c([N+](=O)[O-])c1 + water (O): nitration of the aromatic ring with nitric acid; -0.943; -0.853
C=CCCOC(=N)Cc1ccc(C(F)(F)F)cc1 + nitric acid (O[N+](=O)[O-]) ⇌ C=CCCOC(=N)Cc1ccc(C(F)(F)F)cc1[N+](=O)[O-] + water (O): nitration of the aromatic ring with nitric acid; -1.119; -0.997
C=CCCOC(=N)Cc1ccc(C(F)(F)F)cc1 + hydrogen bromide (Br) ⇌ N=C(Cc1ccc(C(F)(F)F)cc1)OCCCCBr: addition of hydrogen bromide to the C=C bond; -0.798; -0.264
C=CCCOC(=N)Cc1ccc(C(F)(F)F)cc1 + methane (C) ⇌ 1-butene (C=CCC) + COC(=N)Cc1ccc(C(F)(F)F)cc1: exchange of groups with methane; 0.228; 0.113
C=CCCOC(=N)Cc1ccc(C(F)(F)F)cc1 + methane (C) ⇌ C=CCCOC=N + CCc1ccc(C(F)(F)F)cc1: exchange of groups with methane; 0.353; 0.211
C=CCCOC(=N)Cc1ccc(C(F)(F)F)cc1 + bromine (BrBr) ⇌ N=C(Cc1ccc(C(F)(F)F)cc1)OCCC(Br)CBr: addition of bromine to the C=C bond; -1.418; -0.823
C=CCCOC(=N)Cc1ccc(C(F)(F)F)cc1 + chlorine (ClCl) ⇌ C=CCCOC(=N)Cc1ccc(C(F)(F)F)cc1Cl + hydrogen chloride (Cl): chlorination of the aromatic ring; -1.238; -1.181
C=CCCOC(=N)Cc1ccc(C(F)(F)F)cc1 + chlorine (ClCl) ⇌ C=CCCOC(=N)C(Cl)c1ccc(C(F)(F)F)cc1 + hydrogen chloride (Cl): chlorination of a saturated carbon; -1.205; -1.145
O=C(O)c1cccc(C(=O)CC2CC2)c1 + chlorine (ClCl) ⇌ O=C(O)c1ccc(Cl)c(C(=O)CC2CC2)c1 + hydrogen chloride (Cl): chlorination of the aromatic ring; -1.066; -1.035
O=C(O)c1cccc(C(=O)CC2CC2)c1 + hydrogen ([H][H]) ⇌ CCCCC(=O)c1cccc(C(=O)O)c1: opening of the three-membered ring with hydrogen; -1.589; -1.261
O=C(O)c1cccc(C(=O)CC2CC2)c1 + hydrogen ([H][H]) ⇌ CC(C)CC(=O)c1cccc(C(=O)O)c1: opening of the three-membered ring with hydrogen; -1.662; -1.306
O=C(O)c1cccc(C(=O)CC2CC2)c1 + hydrogen cyanide (C#N) ⇌ N#CC(O)(CC1CC1)c1cccc(C(=O)O)c1: addition of hydrogen cyanide to the carbonyl group; -0.398; 0.112
O=C(O)c1cccc(C(=O)CC2CC2)c1 + methylamine (CN) ⇌ CNC(=O)c1cccc(C(=O)CC2CC2)c1 + water (O): condensation of the acid with methylamine; -0.262; -0.234
O=C(O)c1cccc(C(=O)CC2CC2)c1 + methylamine (CN) ⇌ CN=C(CC1CC1)c1cccc(C(=O)O)c1 + water (O): imine formation with methylamine; 0.018; 0.075
O=C(O)c1cccc(C(=O)CC2CC2)c1 + hydrogen ([H][H]) ⇌ O=C(O)c1cccc(C(O)CC2CC2)c1: hydrogenation of the C=O bond; -0.591; -0.203
O=C(O)c1cccc(C(=O)CC2CC2)c1 + methanol (CO) ⇌ COC(=O)c1cccc(C(=O)CC2CC2)c1 + water (O): esterification with methanol; -0.219; -0.163
O=[N+]([O-])c1ccc(C2C3C=CC=CC32)cc1 + hydrogen chloride (Cl) ⇌ O=[N+]([O-])c1ccc(C2C3C=CCC(Cl)C32)cc1: addition of hydrogen chloride to the C=C bond; -0.373; 0.098
O=[N+]([O-])c1ccc(C2C3C=CC=CC32)cc1 + bromine (BrBr) ⇌ O=[N+]([O-])c1ccc(C2C3C=CC(Br)C(Br)C32)cc1: addition of bromine to the C=C bond; -0.965; -0.452
O=[N+]([O-])c1ccc(C2C3C=CC=CC32)cc1 + nitric acid (O[N+](=O)[O-]) ⇌ O=[N+]([O-])c1ccc(C2C3C=CC=CC32)c([N+](=O)[O-])c1 + water (O): nitration of the aromatic ring with nitric acid; -1.093; -1.003
O=[N+]([O-])c1ccc(C2C3C=CC=CC32)cc1 + water (O) ⇌ O=[N+]([O-])c1ccc(C2C3C=CCC(O)C32)cc1: addition of water to the C=C bond; -0.179; 0.318
O=[N+]([O-])c1ccc(C2C3C=CC=CC32)cc1 + hydrogen ([H][H]) ⇌ O=[N+]([O-])c1ccc(C2C3C=CCCC32)cc1: hydrogenation of the C=C bond; -0.940; -0.560
O=[N+]([O-])c1ccc(C2C3C=CC=CC32)cc1 + chlorine (ClCl) ⇌ O=[N+]([O-])c1ccc(C2C3C=CC=CC32)cc1Cl + hydrogen chloride (Cl): chlorination of the aromatic ring; -0.964; -0.942
O=[N+]([O-])c1ccc(C2C3C=CC=CC32)cc1 + hydrogen ([H][H]) ⇌ O=[N+]([O-])c1ccc(CC2C=CC=CC2)cc1: opening of the three-membered ring with hydrogen; -1.227; -0.878
O=[N+]([O-])c1ccc(C2C3C=CC=CC32)cc1 + water (O) ⇌ O=[N+]([O-])c1ccc(C2C3C=CC(O)CC32)cc1: addition of water to the C=C bond; -0.085; 0.402
NC(=O)CC=Cc1cccc(Br)c1 + chlorine (ClCl) ⇌ NC(=O)CC=Cc1cc(Cl)cc(Br)c1 + hydrogen chloride (Cl): chlorination of the aromatic ring; -1.221; -1.206
NC(=O)CC=Cc1cccc(Br)c1 + methane (C) ⇌ C=CCC(N)=O + Cc1cccc(Br)c1: exchange of groups with methane; 0.333; 0.201
NC(=O)CC=Cc1cccc(Br)c1 + water (O) ⇌ ammonia (N) + O=C(O)CC=Cc1cccc(Br)c1: hydrolysis of the C(=O)-N bond; 0.058; 0.065
NC(=O)CC=Cc1cccc(Br)c1 + hydrogen chloride (Cl) ⇌ NC(=O)CCC(Cl)c1cccc(Br)c1: addition of hydrogen chloride to the C=C bond; -0.596; -0.108
NC(=O)CC=Cc1cccc(Br)c1 + bromine (BrBr) ⇌ NC(=O)CC(Br)C(Br)c1cccc(Br)c1: addition of bromine to the C=C bond; -1.119; -0.582
NC(=O)CC=Cc1cccc(Br)c1 + hydrogen bromide (Br) ⇌ NC(=O)CC(Br)Cc1cccc(Br)c1: addition of hydrogen bromide to the C=C bond; -0.699; -0.174
NC(=O)CC=Cc1cccc(Br)c1 + nitric acid (O[N+](=O)[O-]) ⇌ NC(=O)CC=Cc1ccc([N+](=O)[O-])c(Br)c1 + water (O): nitration of the aromatic ring with nitric acid; -1.003; -0.951
NC(=O)CC=Cc1cccc(Br)c1 + chlorine (ClCl) ⇌ NC(=O)CC=Cc1ccc(Cl)c(Br)c1 + hydrogen chloride (Cl): chlorination of the aromatic ring; -1.176; -1.143
CN(C)c1nc([N+](=O)[O-])c[nH]1 + chlorine (ClCl) ⇌ CN(C)c1nc([N+](=O)[O-])c(Cl)[nH]1 + hydrogen chloride (Cl): chlorination of the aromatic ring; -1.010; -0.990
CN(C)c1nc([N+](=O)[O-])c[nH]1 + chlorine (ClCl) ⇌ CN(CCl)c1nc([N+](=O)[O-])c[nH]1 + hydrogen chloride (Cl): chlorination of a saturated carbon; -1.396; -1.360
CN(C)c1nc([N+](=O)[O-])c[nH]1 + nitric acid (O[N+](=O)[O-]) ⇌ CN(C)c1nc([N+](=O)[O-])c([N+](=O)[O-])[nH]1 + water (O): nitration of the aromatic ring with nitric acid; -0.902; -0.854
CN(C)c1nc([N+](=O)[O-])c[nH]1 + 3 hydrogen ([H][H]) ⇌ CN(C)c1nc(N)c[nH]1 + 2 water (O): reduction of the nitro group with hydrogen; -4.741; -4.614
CC(=O)CC(CO)CC(F)(F)F + chlorine (ClCl) ⇌ O=C(CCl)CC(CO)CC(F)(F)F + hydrogen chloride (Cl): chlorination of a saturated carbon; -1.018; -1.016
CC(=O)CC(CO)CC(F)(F)F + hydrogen cyanide (C#N) ⇌ CC(O)(C#N)CC(CO)CC(F)(F)F: addition of hydrogen cyanide to the carbonyl group; -0.389; 0.130
CC(=O)CC(CO)CC(F)(F)F + water (O) ⇌ CC(O)(O)CC(CO)CC(F)(F)F: hydration of the carbonyl group; -0.185; 0.338
CC(=O)CC(CO)CC(F)(F)F + methane (C) ⇌ CCC(CO)CC(C)=O + fluoroform (FC(F)F): exchange of groups with methane; 0.440; 0.319
CC(=O)CC(CO)CC(F)(F)F + hydroxylamine (NO) ⇌ CC(CC(CO)CC(F)(F)F)=NO + water (O): oxime formation; -0.378; -0.343
CC(=O)CC(CO)CC(F)(F)F + hydrogen ([H][H]) ⇌ CC(O)CC(CO)CC(F)(F)F: hydrogenation of the C=O bond; -0.570; -0.174
CC(=O)CC(CO)CC(F)(F)F ⇌ C=C(CC(C)=O)CC(F)(F)F + water (O): loss of water; 0.391; -0.133
CC(=O)CC(CO)CC(F)(F)F + chlorine (ClCl) ⇌ CC(=O)CC(CO)C(Cl)C(F)(F)F + hydrogen chloride (Cl): chlorination of a saturated carbon; -1.040; -1.061